Bonds broken and formed, calculated (isolated molecules, 298.15 K, bond dissociation enthalpies in kJ/mol, ±2 kJ/mol):

CSC(C)(O)C#N + F (hydrogen fluoride) -> CC(O)(F)C#N + CS (methanethiol)
Broken: C-S in CSC(C)(O)C#N 247.7, F-H in F (hydrogen fluoride) 570.3
Formed: C-F in CC(O)(F)C#N 438.6, S-H in CS (methanethiol) 360.3
ΔH = 818.0 - 798.9 = 19.1 kJ/mol

N#CCOc1cccc(Cc2ccco2)c1 + [H][H] (hydrogen) -> C#N (hydrogen cyanide) + COc1cccc(Cc2ccco2)c1
Broken: C-C in N#CCOc1cccc(Cc2ccco2)c1 473.7, H-H in [H][H] (hydrogen) 435.4
Formed: C-H in C#N (hydrogen cyanide) 528.3, C-H in COc1cccc(Cc2ccco2)c1 408.4
ΔH = 909.1 - 936.7 = -27.6 kJ/mol